Calculated positions (Å), relaxed molecules. Atoms in the order of the SMILES, hydrogens last

| atom | x (Å) | y (Å) | z (Å) |
| --- | --- | --- | --- |
| C1 | -1.884 | -2.089 | -2.627 |
| C2 | -1.227 | -1.131 | -2.306 |
| C3 | -0.420 | 0.010 | -1.881 |
| C4 | 0.443 | -0.303 | -0.649 |
| C5 | 1.376 | 0.868 | -0.337 |
| C6 | 0.606 | 2.142 | 0.009 |
| C7 | -0.575 | 1.871 | 0.894 |
| C8 | -1.049 | 0.642 | 1.128 |
| C9 | -0.421 | -0.611 | 0.589 |
| B10 | 0.452 | -1.348 | 1.689 |
| O11 | 0.815 | -0.762 | 2.867 |
| O12 | 0.893 | -2.610 | 1.431 |
| H13 | -2.462 | -2.930 | -2.918 |
| H14 | 0.227 | 0.316 | -2.707 |
| H15 | -1.084 | 0.850 | -1.666 |
| H16 | 1.042 | -1.184 | -0.883 |
| H17 | 2.009 | 0.592 | 0.510 |
| H18 | 2.043 | 1.053 | -1.180 |
| H19 | 0.256 | 2.635 | -0.904 |
| H20 | 1.273 | 2.860 | 0.489 |
| H21 | -1.086 | 2.727 | 1.321 |
| H22 | -1.922 | 0.532 | 1.762 |
| H23 | -1.209 | -1.310 | 0.287 |
| H24 | 0.468 | 0.130 | 2.934 |
| H25 | 1.435 | -2.950 | 2.146 |

SMILES: C#CC[C@H]1CCC=C[C@@H]1B(O)O

| atom | x (Å) | y (Å) | z (Å) |
| --- | --- | --- | --- |
| C1 | 1.212 | 0.270 | -1.832 |
| C2 | 0.369 | 1.078 | -1.197 |
| C3 | 0.120 | 1.051 | 0.283 |
| C4 | 0.755 | 2.255 | 0.939 |
| F5 | 0.318 | 2.370 | 2.242 |
| O6 | 0.692 | -0.091 | 0.919 |
| C7 | 0.023 | -1.243 | 0.853 |
| C8 | -1.102 | -1.484 | 0.171 |
| N9 | -1.683 | -2.801 | 0.243 |
| O10 | -1.142 | -3.662 | 0.924 |
| O11 | -2.707 | -2.967 | -0.409 |
| H12 | 1.762 | -0.497 | -1.305 |
| H13 | 1.360 | 0.351 | -2.898 |
| H14 | -0.180 | 1.837 | -1.742 |
| H15 | -0.952 | 1.072 | 0.497 |
| H16 | 1.839 | 2.143 | 0.943 |
| H17 | 0.476 | 3.161 | 0.403 |
| H18 | 0.486 | -2.028 | 1.433 |
| H19 | -1.645 | -0.815 | -0.470 |

SMILES: C=C[C@H](CF)O/C=C/[N+](=O)[O-]

| atom | x (Å) | y (Å) | z (Å) |
| --- | --- | --- | --- |
| C1 | 4.260 | 1.905 | 0.064 |
| C2 | 3.319 | 1.047 | 0.450 |
| C3 | 2.150 | 0.637 | -0.388 |
| O4 | 2.206 | 1.296 | -1.636 |
| C5 | 0.846 | 0.951 | 0.338 |
| C6 | -0.376 | 0.505 | -0.419 |
| O7 | -0.308 | 0.024 | -1.534 |
| C8 | -1.719 | 0.709 | 0.251 |
| C9 | -2.658 | -0.440 | -0.058 |
| C10 | -2.118 | -1.747 | 0.481 |
| C11 | -2.926 | -2.985 | 0.201 |
| O12 | -1.071 | -1.785 | 1.092 |
| H13 | 5.075 | 2.165 | 0.723 |
| H14 | 4.228 | 2.353 | -0.918 |
| H15 | 3.359 | 0.598 | 1.436 |
| H16 | 2.193 | -0.449 | -0.540 |
| H17 | 1.488 | 0.919 | -2.154 |
| H18 | 0.772 | 2.028 | 0.516 |
| H19 | 0.818 | 0.463 | 1.315 |
| H20 | -2.129 | 1.646 | -0.132 |
| H21 | -1.580 | 0.822 | 1.324 |
| H22 | -3.650 | -0.269 | 0.368 |
| H23 | -2.794 | -0.548 | -1.136 |
| H24 | -2.918 | -3.177 | -0.872 |
| H25 | -2.501 | -3.833 | 0.726 |
| H26 | -3.965 | -2.839 | 0.496 |

SMILES: C=C[C@H](O)CC(=O)CCC(C)=O